**Bond lengths and angles, computed (gas phase, atoms numbered as in the SMILES, hydrogens last)**

C=C/C=C(\C(=O)COC)c1ccco1:

| bond | length (Å) |
| --- | --- |
| C1=C2 | 1.341 |
| C2-C3 | 1.447 |
| C3=C4 | 1.354 |
| C4-C5 | 1.498 |
| C5=O6 | 1.213 |
| C5-C7 | 1.526 |
| C7-O8 | 1.403 |
| O8-C9 | 1.413 |
| C4-C10 | 1.453 |
| C10:C11 | 1.363 |
| C11:C12 | 1.428 |
| C12:C13 | 1.355 |
| C13:O14 | 1.358 |
| O14:C10 | 1.365 |

| angle | value (degrees) |
| --- | --- |
| C1-C2-C3 | 121.5 |
| C2-C3-C4 | 127.0 |
| C3-C4-C5 | 121.1 |
| C3-C4-C10 | 120.5 |
| C5-C4-C10 | 118.4 |
| C4-C5-O6 | 122.1 |
| C4-C5-C7 | 118.2 |
| O6-C5-C7 | 119.7 |
| C5-C7-O8 | 114.1 |
| C7-O8-C9 | 111.9 |
| C4-C10-C11 | 133.7 |
| C4-C10-O14 | 116.6 |
| C11-C10-O14 | 109.8 |
| C10-C11-C12 | 106.4 |

C=C/C=C(/C(=O)Cc1ccccc1)C(C)(C)C:

| bond | length (Å) |
| --- | --- |
| C1=C2 | 1.340 |
| C2-C3 | 1.454 |
| C3=C4 | 1.350 |
| C4-C5 | 1.502 |
| C5=O6 | 1.213 |
| C5-C7 | 1.521 |
| C7-C8 | 1.509 |
| C8:C9 | 1.394 |
| C9:C10 | 1.391 |
| C10:C11 | 1.390 |
| C11:C12 | 1.391 |
| C12:C13 | 1.390 |
| C4-C14 | 1.531 |
| C14-C15 | 1.535 |
| C14-C16 | 1.533 |
| C14-C17 | 1.533 |
| C13:C8 | 1.395 |

| angle | value (degrees) |
| --- | --- |
| C1-C2-C3 | 121.8 |
| C2-C3-C4 | 129.7 |
| C3-C4-C5 | 114.4 |
| C3-C4-C14 | 126.7 |
| C5-C4-C14 | 118.7 |
| C4-C5-O6 | 121.0 |
| C4-C5-C7 | 118.0 |
| O6-C5-C7 | 121.0 |
| C5-C7-C8 | 108.1 |
| C7-C8-C9 | 121.0 |
| C7-C8-C13 | 119.9 |
| C9-C8-C13 | 119.0 |
| C8-C9-C10 | 120.5 |
| C9-C10-C11 | 120.1 |

C=C/C=C(\C(=O)Cc1ccccc1)C(C)(C)C:

| bond | length (Å) |
| --- | --- |
| C1=C2 | 1.340 |
| C2-C3 | 1.456 |
| C3=C4 | 1.347 |
| C4-C5 | 1.505 |
| C5=O6 | 1.214 |
| C5-C7 | 1.525 |
| C7-C8 | 1.507 |
| C8:C9 | 1.394 |
| C9:C10 | 1.390 |
| C10:C11 | 1.391 |
| C11:C12 | 1.391 |
| C12:C13 | 1.391 |
| C4-C14 | 1.528 |
| C14-C15 | 1.536 |
| C14-C16 | 1.528 |
| C14-C17 | 1.532 |
| C13:C8 | 1.394 |

| angle | value (degrees) |
| --- | --- |
| C1-C2-C3 | 122.5 |
| C2-C3-C4 | 126.8 |
| C3-C4-C5 | 120.0 |
| C3-C4-C14 | 122.9 |
| C5-C4-C14 | 117.0 |
| C4-C5-O6 | 121.6 |
| C4-C5-C7 | 117.6 |
| O6-C5-C7 | 120.6 |
| C5-C7-C8 | 109.6 |
| C7-C8-C9 | 120.2 |
| C7-C8-C13 | 120.7 |
| C9-C8-C13 | 119.1 |
| C8-C9-C10 | 120.5 |
| C9-C10-C11 | 120.1 |